# Geometry (calculated, gas phase, Å, at the energy minimum)

## CS(=O)(=O)[C@]1(C(F)(F)F)CC[C@@H](N)[C@@H]1C#N, C8H11F3N2O2S

Rotational constants (GHz): 0.616, 0.495, 0.432

27
CS(=O)(=O)[C@]1(C(F)(F)F)CC[C@@H](N)[C@@H]1C#N C8H11F3N2O2S
C -1.045 -2.843 -0.125
S -0.487 -1.524 -1.151
O -1.382 -1.420 -2.260
O 0.920 -1.677 -1.380
C -0.628 0.035 -0.201
C -1.973 0.174 0.498
F -2.117 1.416 0.980
F -2.070 -0.659 1.544
F -3.004 -0.064 -0.304
C -0.416 1.173 -1.246
C 0.711 2.042 -0.694
C 1.591 1.069 0.076
N 2.583 1.718 0.893
C 0.515 0.243 0.828
C 1.049 -0.937 1.496
N 1.500 -1.836 2.067
H -0.855 -3.730 -0.727
H -2.109 -2.731 0.056
H -0.469 -2.879 0.793
H -1.343 1.714 -1.418
H -0.122 0.735 -2.198
H 0.321 2.792 -0.001
H 1.261 2.558 -1.476
H 2.097 0.400 -0.621
H 2.159 2.292 1.611
H 3.191 1.049 1.344
H 0.122 0.892 1.616

## CS(=O)(=O)[C@]1(C(F)(F)F)CCC[C@@H](NN)C1, C8H15F3N2O2S

Rotational constants (GHz): 0.698, 0.384, 0.341

31
CS(=O)(=O)[C@]1(C(F)(F)F)CCC[C@@H](NN)C1 C8H15F3N2O2S
C 2.621 2.289 0.013
S 0.983 1.733 -0.350
O 0.071 2.770 0.031
O 0.994 1.265 -1.706
C 0.644 0.270 0.717
C 1.189 0.510 2.130
F 0.808 1.681 2.639
F 0.773 -0.442 2.971
F 2.530 0.479 2.162
C 1.305 -1.003 0.156
C 0.582 -1.625 -1.037
C -0.915 -1.760 -0.792
C -1.529 -0.411 -0.454
N -2.957 -0.541 -0.180
N -3.752 -0.799 -1.334
C -0.885 0.136 0.813
H 3.329 1.478 -0.126
H 2.789 3.068 -0.728
H 2.665 2.698 1.016
H 2.346 -0.799 -0.095
H 1.316 -1.727 0.974
H 0.752 -1.021 -1.925
H 1.020 -2.606 -1.220
H -1.115 -2.440 0.041
H -1.393 -2.181 -1.677
H -1.351 0.279 -1.292
H -3.300 0.330 0.203
H -3.338 -0.369 -2.158
H -3.765 -1.797 -1.486
H -1.108 -0.566 1.617
H -1.314 1.102 1.081

## CS(=O)(=O)[C@]1(C(F)F)CCOC1, C6H10F2O3S

Rotational constants (GHz): 1.100, 0.832, 0.635

22
CS(=O)(=O)[C@]1(C(F)F)CCOC1 C6H10F2O3S
C 1.011 2.263 -1.024
S 1.344 0.963 0.123
O 2.390 0.159 -0.433
O 1.495 1.550 1.425
C -0.135 -0.070 0.204
C -1.258 0.699 0.875
F -1.715 1.691 0.059
F -2.309 -0.133 1.090
C 0.228 -1.320 1.037
C -0.407 -2.442 0.224
O -0.247 -2.034 -1.123
C -0.547 -0.656 -1.168
H 1.940 2.830 -1.052
H 0.195 2.878 -0.664
H 0.801 1.849 -2.005
H -0.961 1.142 1.822
H 1.308 -1.447 1.063
H -0.149 -1.254 2.055
H 0.096 -3.397 0.344
H -1.467 -2.553 0.469
H 0.003 -0.228 -2.002
H -1.616 -0.492 -1.321

## CS(=O)(=O)[C@]1([C@@H](OC(=O)Oc2nccs2)c2nnno2)CNCO1, C10H11N5O7S2

Rotational constants (GHz): 0.358, 0.141, 0.111

35
CS(=O)(=O)[C@]1([C@@H](OC(=O)Oc2nccs2)c2nnno2)CNCO1 C10H11N5O7S2
C 0.090 2.835 0.755
S -1.063 1.799 1.595
O -2.210 1.552 0.769
O -1.237 2.351 2.912
C -0.235 0.183 1.841
C -0.306 -0.651 0.562
O 0.199 0.143 -0.508
C -0.106 -0.327 -1.724
O -0.702 -1.330 -1.967
O 0.412 0.547 -2.610
C 0.120 0.279 -3.926
N -0.888 0.806 -4.527
C -0.890 0.396 -5.840
C 0.125 -0.434 -6.204
S 1.147 -0.734 -4.859
C 0.525 -1.892 0.692
N 0.207 -2.975 1.327
N 1.312 -3.785 1.163
N 2.202 -3.235 0.486
O 1.722 -1.935 0.140
C -0.947 -0.492 3.045
N -0.125 -0.100 4.179
C 1.193 -0.083 3.635
O 1.083 0.400 2.253
H -0.347 3.830 0.818
H 1.034 2.797 1.290
H 0.196 2.512 -0.273
H -1.338 -0.932 0.360
H -1.672 0.744 -6.495
H 0.321 -0.873 -7.166
H -0.925 -1.573 2.918
H -1.976 -0.164 3.162
H -0.388 0.844 4.439
H 1.858 0.588 4.168
H 1.608 -1.090 3.590

## CS(=O)(=O)[C@]1(/C=C(/F)[N+](=O)[O-])C[C@H](NO)CCN1, C8H14FN3O5S

Rotational constants (GHz): 0.587, 0.323, 0.262

32
CS(=O)(=O)[C@]1(/C=C(/F)[N+](=O)[O-])C[C@H](NO)CCN1 C8H14FN3O5S
C -2.141 1.211 1.274
S -0.966 0.048 1.895
O -1.732 -1.041 2.442
O -0.052 0.754 2.764
C 0.002 -0.673 0.429
C 0.245 -2.091 0.888
C 0.451 -3.116 0.080
F 0.656 -4.354 0.496
N 0.487 -3.086 -1.388
O -0.396 -3.699 -1.961
O 1.413 -2.487 -1.912
C 1.361 0.026 0.261
C 1.324 1.308 -0.553
N 0.627 2.360 0.187
O 1.420 2.725 1.321
C 0.591 1.057 -1.864
C -0.808 0.512 -1.626
N -0.753 -0.681 -0.786
H -2.688 1.509 2.168
H -1.611 2.046 0.831
H -2.812 0.715 0.580
H 0.261 -2.313 1.945
H 1.794 0.204 1.243
H 2.001 -0.681 -0.265
H 2.359 1.604 -0.751
H 0.643 3.203 -0.377
H 0.964 2.274 2.045
H 0.524 1.976 -2.449
H 1.167 0.336 -2.445
H -1.441 1.300 -1.210
H -1.248 0.206 -2.574
H -1.641 -1.152 -0.688

## CS(=O)(=O)[C@]1(/C=C(/F)[N+](=O)[O-])C[C@@H](NO)CCN1, C8H14FN3O5S

Rotational constants (GHz): 0.497, 0.302, 0.249

32
CS(=O)(=O)[C@]1(/C=C(/F)[N+](=O)[O-])C[C@@H](NO)CCN1 C8H14FN3O5S
C 2.997 -0.954 -0.073
S 1.613 -0.685 -1.142
O 1.407 -1.878 -1.917
O 1.822 0.569 -1.813
C 0.165 -0.500 0.004
C -0.048 -1.874 0.581
C 0.042 -2.321 1.823
F -0.321 -3.546 2.167
N 0.513 -1.608 3.013
O -0.190 -1.668 4.000
O 1.602 -1.046 2.934
C -1.060 -0.220 -0.891
C -1.183 1.228 -1.368
N -2.424 1.470 -2.100
O -3.533 1.007 -1.304
C -1.058 2.172 -0.188
C 0.255 1.923 0.529
N 0.325 0.531 0.983
H 3.175 -0.069 0.529
H 2.823 -1.828 0.546
H 3.831 -1.123 -0.751
H -0.398 -2.613 -0.129
H -1.040 -0.909 -1.738
H -1.940 -0.452 -0.290
H -0.393 1.448 -2.087
H -2.441 0.849 -2.902
H -4.083 1.789 -1.245
H -1.103 3.203 -0.538
H -1.888 2.002 0.500
H 1.086 2.186 -0.131
H 0.320 2.540 1.423
H 1.127 0.375 1.575